Reaction enthalpies from bond strengths (computed, isolated molecules, 298.15 K, bond dissociation enthalpies in kcal/mol, ±0.5 kcal/mol)

CP(C)n1cnc(F)n1 + hydrogen, [H][H] -> hydrogen fluoride, F + CP(C)n1cncn1; broken F-C in CP(C)n1cnc(F)n1 131.5, H-H in hydrogen, [H][H] 104.1; formed F-H in hydrogen fluoride, F 136.3, C-H in CP(C)n1cncn1 117.7; ΔH 235.6 - 254.0 = -18.4 kcal/mol